# Calculated enthalpies of isomers (isolated molecules, 298.15 K, from a machine-learned potential, ±0.011 eV)

## C13H16N8OS2

isomer,ΔH relative to the lowest isomer listed (eV)
NNc1cnc(/N=C/c2nncs2)c(NC(=O)[C@H]2CCCCS2)n1,0.000
NNc1cnc(/N=C\c2nncs2)c(NC(=O)[C@H]2CCCCS2)n1,0.273

## C10H14NP

isomer,ΔH relative to the lowest isomer listed (eV)
CP(C)[C@H]1N[C@@H]1c1ccccc1,0.000
CP(C)[C@H]1N[C@H]1c1ccccc1,0.085

## C14H15ClF2NOP

isomer,ΔH relative to the lowest isomer listed (eV)
C[C@H](Oc1cc2cccnc2cc1C(F)F)[P@@](C)CCl,0.000
C[C@H](Oc1cc2cccnc2cc1C(F)F)[P@](C)CCl,0.007

## C8H9FS

isomer,ΔH relative to the lowest isomer listed (eV)
FCC/C=C/c1cccs1,0.000
FCC/C=C\c1cccs1,0.088

## C3H7NO2SSi

isomer,ΔH relative to the lowest isomer listed (eV)
CS(=O)(=O)C[SiH2]C#N,0.000
C[S@](=O)[SiH2]OCC#N,0.157
CS(=O)(=O)[SiH2]CC#N,0.378

## C8H8O2S

isomer,ΔH relative to the lowest isomer listed (eV)
O=C(/C=C/c1cccs1)CO,0.000
O=C(/C=C\c1cccs1)CO,0.177

## C15H23BrN2O3S

isomer,ΔH relative to the lowest isomer listed (eV)
CC[C@](C)(Oc1occ2c1S[C@@](Br)(NC)C2)C(=O)CN(C)C,0.000
CC[C@](C)(Oc1occ2c1S[C@](Br)(NC)C2)C(=O)CN(C)C,0.046

## C8H15NO2

isomer,ΔH relative to the lowest isomer listed (eV)
CC[C@H]1C[C@@H](N(C)C)OC1=O,0.000
CC[C@H]1C[C@H](N(C)C)OC1=O,0.040